**Computed proton affinities (gas phase, 298.15 K, ±0.02 eV)**

**C=C(N)C1CC1**

| ion formed | atom | proton affinity (eV) |
| --- | --- | --- |
| C=C([NH3+])C1CC1 | N | 9.224 |

**O=Cc1cc2cccc(O)c2[nH]1**

| ion formed | atom | proton affinity (eV) |
| --- | --- | --- |
| Oc1cccc2cc(C=[OH+])[nH]c12 | O | 9.106 |
| O=Cc1cc2cccc([OH2+])c2[nH]1 | O | 7.564 |

**CC(=O)NC#CC1CS1**

| ion formed | atom | proton affinity (eV) |
| --- | --- | --- |
| CC(=[OH+])NC#CC1CS1 | O | 9.018 |

**CCCC=COC**

| ion formed | atom | proton affinity (eV) |
| --- | --- | --- |
| CCCC=C[OH+]C | O | 8.200 |

**C=CCNS(=O)(=O)c1ccccc1**

| ion formed | atom | proton affinity (eV) |
| --- | --- | --- |
| C=CCNS(=O)(=[OH+])c1ccccc1 | O | 8.641 |

**C#CC(C)(C)CS(C)(=O)=O**

| ion formed | atom | proton affinity (eV) |
| --- | --- | --- |
| C#CC(C)(C)CS(C)(=O)=[OH+] | O | 8.535 |

**N#CCO[SiH3]**

| ion formed | atom | proton affinity (eV) |
| --- | --- | --- |
| [NH+]#CCO[SiH3] | N | 7.987 |
| N#CC[OH+][SiH3] | O | 7.520 |